## Isomers (computed, isolated molecules, 298.15 K)

### C7H10FNO2 (±0.9 kJ/mol)

{"isomer": "C=C[C@H](N/C=C\\F)C(=O)OC", "relative_enthalpy_kj_per_mol": 0}
{"isomer": "C=C[C@H](N/C=C/F)C(=O)OC", "relative_enthalpy_kj_per_mol": 5}

### C12H20N6O3S (±1.3 kJ/mol)

{"isomer": "CN(C)[C@H]1CCS[C@@]2(O)CCNC[C@]12NC(=O)c1nnno1", "relative_enthalpy_kj_per_mol": 0}
{"isomer": "CN(C)[C@H]1CCS[C@]2(O)CCNC[C@]12NC(=O)c1nnno1", "relative_enthalpy_kj_per_mol": 5}
{"isomer": "CN(C)[C@H]1CCS[C@@]2(O)CCNC[C@@]12NC(=O)c1nnno1", "relative_enthalpy_kj_per_mol": 5}
{"isomer": "CN(C)[C@H]1CCS[C@]2(O)CCNC[C@@]12NC(=O)c1nnno1", "relative_enthalpy_kj_per_mol": 16}

### C3H8BrNO (±1.2 kJ/mol)

{"isomer": "CO[C@H](N)CBr", "relative_enthalpy_kj_per_mol": 0}
{"isomer": "COCNCBr", "relative_enthalpy_kj_per_mol": 22}

### C6H7F3O (±1.9 kJ/mol)

{"isomer": "O=C(CC1CC1)C(F)(F)F", "relative_enthalpy_kj_per_mol": 0}
{"isomer": "O=C[C@H](/C=C/CF)C(F)F", "relative_enthalpy_kj_per_mol": 28}
{"isomer": "C#CCCCOC(F)(F)F", "relative_enthalpy_kj_per_mol": 48}

### C8H8N2O3 (±1 kJ/mol)

{"isomer": "O=[N+]([O-])c1ccc(C/N=C/O)cc1", "relative_enthalpy_kj_per_mol": 0}
{"isomer": "O=[N+]([O-])c1ccc(C/N=C\\O)cc1", "relative_enthalpy_kj_per_mol": 12}

### C6H8N2O2 (±0.8 kJ/mol)

{"isomer": "NC/C(=N/O)c1ccco1", "relative_enthalpy_kj_per_mol": 0}
{"isomer": "NC/C(=N\\O)c1ccco1", "relative_enthalpy_kj_per_mol": 8}

### C16H20N2O2 (±4 kJ/mol)

{"isomer": "CCOc1c(C(N)=O)nc(C(C)(C)C)c2ccccc12", "relative_enthalpy_kj_per_mol": 0}
{"isomer": "O=C(O[C@H]1Cc2cnccc21)[C@H]1CN[C@@H]2CCCC[C@@H]21", "relative_enthalpy_kj_per_mol": 152}
{"isomer": "COc1cccc(C#C[C@H]2CCN[C@@H](N)[C@@H]2C(C)=O)c1", "relative_enthalpy_kj_per_mol": 240}
{"isomer": "ONc1cc(CCCc2ccno2)cc2c1CCCC2", "relative_enthalpy_kj_per_mol": 293}

### C7H8O2 (±0.8 kJ/mol)

{"isomer": "C#CC[C@H](O)/C=C/C=O", "relative_enthalpy_kj_per_mol": 0}
{"isomer": "C#CC[C@H](O)/C=C\\C=O", "relative_enthalpy_kj_per_mol": 8}